Computed bond dissociation enthalpies of OC1CCC=C1S (gas phase, 298.15 K, machine-learned potential, ±0.4 kcal/mol):

bond: radicals formed, bond dissociation enthalpy (kcal/mol)
- C-O: [OH] (hydroxyl radical) + SC1=CCC[CH]1, 83.1
- C-S: OC1[C]=CCC1 + [SH] (sulfanyl radical), 92.9
- O-H: [O]C1CCC=C1S + [H] (hydrogen atom), 105.4
- C-H: O[C]1CCC=C1S + [H] (hydrogen atom), 82.0
- C-H: OC1[CH]CC=C1S + [H] (hydrogen atom), 97.7
- C-H: OC1C[CH]C=C1S + [H] (hydrogen atom), 83.6
- C-H: OC1CC[C]=C1S + [H] (hydrogen atom), 114.3
- S-H: OC1CCC=C1[S] + [H] (hydrogen atom), 79.0